Electron affinities of radicals (computed, isolated molecules, 298.15 K, ±0.5 kcal/mol)

| radical | anion | electron affinity (kcal/mol) |
| --- | --- | --- |
| [NH]c1cncnn1 | [NH-]c1cncnn1 | 61.7 |
| [O]CCC(=C=O)CF | O=C=C(CF)CC[O-] | 54.3 |
| [CH2]C(=O)OCC#CCF | [CH2-]C(=O)OCC#CCF | 46.2 |
| [CH2]C(=O)SCC#CC | [CH2-]C(=O)SCC#CC | 51.6 |